Geometry, calculated (isolated molecules, Å, at the energy minimum)

CO[C@@H]1Cc2c(cccc2S(C)(=O)=O)N1, C10H13NO3S:

28
CO[C@@H]1Cc2c(cccc2S(C)(=O)=O)N1 C10H13NO3S
C -1.20 2.28 -1.54
O -0.63 1.62 -2.66
C 0.26 0.58 -2.37
C -0.30 -0.50 -1.43
C 0.27 -0.12 -0.09
C 1.32 0.78 -0.31
C 2.06 1.30 0.74
C 1.74 0.92 2.04
C 0.69 0.03 2.29
C -0.04 -0.48 1.21
S -1.39 -1.56 1.55
C -0.77 -3.16 1.10
O -2.46 -1.25 0.65
O -1.62 -1.57 2.97
N 1.47 1.01 -1.67
H -1.85 3.06 -1.93
H -0.43 2.74 -0.91
H -1.79 1.60 -0.92
H 0.51 0.18 -3.35
H 0.08 -1.48 -1.74
H -1.39 -0.54 -1.45
H 2.87 2.00 0.56
H 2.30 1.32 2.87
H 0.42 -0.25 3.29
H -1.58 -3.86 1.29
H -0.51 -3.16 0.05
H 0.09 -3.39 1.73
H 1.86 1.89 -1.97

Rotational constants (GHz): 0.886, 0.441, 0.354

CO[C@@H]1Cc2cc(C)c(P(C)C)cc2C[C@@H]1CNC(N)=O, C16H25N2O2P:

46
CO[C@@H]1Cc2cc(C)c(P(C)C)cc2C[C@@H]1CNC(N)=O C16H25N2O2P
C -1.67 -0.11 3.39
O -1.20 0.45 2.18
C -1.90 -0.02 1.04
C -1.32 -1.33 0.53
C 0.03 -1.15 -0.13
C 0.83 -2.27 -0.38
C 2.06 -2.20 -1.01
C 2.86 -3.45 -1.23
C 2.53 -0.93 -1.43
P 4.11 -0.83 -2.34
C 4.26 0.97 -2.66
C 5.30 -0.95 -0.94
C 1.73 0.18 -1.18
C 0.49 0.10 -0.54
C -0.31 1.35 -0.28
C -1.78 1.06 -0.03
C -2.53 2.33 0.35
N -3.97 2.20 0.30
C -4.71 1.92 1.41
N -6.06 1.69 1.15
O -4.25 1.84 2.54
H -1.54 -1.20 3.40
H -1.08 0.32 4.19
H -2.72 0.14 3.54
H -2.95 -0.16 1.30
H -2.02 -1.76 -0.20
H -1.24 -2.04 1.34
H 0.46 -3.25 -0.06
H 3.64 -3.56 -0.48
H 2.21 -4.33 -1.17
H 3.34 -3.45 -2.21
H 5.24 1.14 -3.11
H 4.19 1.57 -1.75
H 3.50 1.29 -3.37
H 5.07 -0.23 -0.15
H 5.29 -1.95 -0.52
H 6.31 -0.75 -1.32
H 2.06 1.16 -1.50
H 0.10 1.86 0.59
H -0.20 2.03 -1.13
H -2.22 0.66 -0.95
H -2.27 2.61 1.37
H -2.23 3.15 -0.31
H -4.39 2.01 -0.59
H -6.61 1.71 1.99
H -6.46 2.20 0.38

Rotational constants (GHz): 0.695, 0.118, 0.111

CO[C@@H]1Cc2cc(C)c(P(C)C)cc2C[C@H]1CNC(N)=O, C16H25N2O2P:

46
CO[C@@H]1Cc2cc(C)c(P(C)C)cc2C[C@H]1CNC(N)=O C16H25N2O2P
C -2.17 -3.71 1.24
O -2.35 -2.32 1.40
C -1.47 -1.54 0.59
C -0.02 -1.67 1.03
C 0.88 -0.70 0.30
C 2.26 -0.92 0.28
C 3.14 -0.05 -0.35
C 4.62 -0.36 -0.32
C 2.63 1.08 -1.02
P 3.78 2.26 -1.81
C 2.64 3.48 -2.56
C 4.20 1.32 -3.34
C 1.25 1.29 -0.99
C 0.37 0.42 -0.35
C -1.11 0.70 -0.38
C -1.91 -0.08 0.66
C -3.41 0.09 0.42
N -4.23 -0.22 1.57
C -4.39 0.76 2.53
N -4.93 0.30 3.71
O -4.08 1.92 2.36
H -1.24 -4.06 1.68
H -2.18 -3.98 0.17
H -3.01 -4.19 1.73
H -1.57 -1.88 -0.45
H 0.34 -2.68 0.87
H 0.02 -1.48 2.11
H 2.66 -1.79 0.79
H 5.21 0.55 -0.26
H 4.93 -0.89 -1.23
H 4.86 -0.99 0.53
H 1.88 3.02 -3.19
H 2.16 4.07 -1.78
H 3.24 4.16 -3.17
H 4.82 0.46 -3.10
H 3.30 0.98 -3.86
H 4.77 1.97 -4.00
H 0.83 2.16 -1.48
H -1.50 0.46 -1.38
H -1.29 1.77 -0.24
H -1.67 0.31 1.66
H -3.61 1.13 0.16
H -3.72 -0.54 -0.41
H -4.09 -1.15 1.92
H -5.26 1.04 4.30
H -5.55 -0.49 3.65

Rotational constants (GHz): 0.534, 0.124, 0.109

CO[C@@H]1Cc2cc(O)ccc2[C@@H]1C(C)=O, C12H14O3:

29
CO[C@@H]1Cc2cc(O)ccc2[C@@H]1C(C)=O C12H14O3
C 0.63 -3.62 -0.55
O 0.79 -2.58 0.41
C 0.94 -1.32 -0.19
C 1.43 -0.30 0.84
C 0.85 0.99 0.33
C 1.18 2.29 0.70
C 0.49 3.34 0.11
O 0.84 4.61 0.48
C -0.51 3.11 -0.83
C -0.84 1.80 -1.19
C -0.15 0.75 -0.61
C -0.36 -0.73 -0.81
C -1.61 -1.26 -0.12
C -1.83 -0.93 1.33
O -2.40 -1.94 -0.74
H 1.50 -3.67 -1.21
H 0.54 -4.55 0.01
H -0.27 -3.47 -1.15
H 1.68 -1.39 -1.00
H 1.03 -0.55 1.82
H 2.51 -0.28 0.92
H 1.96 2.50 1.42
H 0.30 5.24 0.01
H -1.03 3.94 -1.28
H -1.62 1.62 -1.92
H -0.46 -1.00 -1.86
H -1.11 -1.51 1.92
H -2.83 -1.21 1.62
H -1.65 0.12 1.53

Rotational constants (GHz): 1.257, 0.386, 0.336

CO[C@@H]1Cc2cc([Si](C)(C)C)nc(C(N)=O)c21, C12H18N2O2Si:

35
CO[C@@H]1Cc2cc([Si](C)(C)C)nc(C(N)=O)c21 C12H18N2O2Si
C -0.31 3.69 3.21
O 0.67 3.45 2.22
C 1.14 2.14 2.19
C 2.34 2.00 1.20
C 1.50 0.99 0.45
C 1.49 0.11 -0.62
C 0.31 -0.62 -0.79
Si 0.04 -1.86 -2.19
C -0.28 -3.53 -1.44
C -1.43 -1.30 -3.19
C 1.57 -1.91 -3.26
N -0.74 -0.52 0.05
C -0.70 0.32 1.10
C -1.88 0.31 2.03
N -2.92 -0.44 1.60
O -1.87 0.93 3.08
C 0.42 1.11 1.30
H -0.50 4.76 3.21
H -1.23 3.15 3.00
H 0.05 3.39 4.19
H 1.33 1.77 3.20
H 3.27 1.63 1.63
H 2.52 2.93 0.67
H 2.33 -0.02 -1.29
H 0.58 -3.88 -0.87
H -1.13 -3.48 -0.76
H -0.51 -4.27 -2.20
H -2.30 -1.18 -2.54
H -1.68 -2.02 -3.96
H -1.24 -0.34 -3.67
H 2.45 -2.22 -2.69
H 1.78 -0.93 -3.71
H 1.44 -2.62 -4.08
H -3.71 -0.56 2.20
H -2.80 -0.99 0.76

Rotational constants (GHz): 0.716, 0.261, 0.208

CO[C@@H]1Cc2cc[nH]c2CN1, C8H12N2O:

23
CO[C@@H]1Cc2cc[nH]c2CN1 C8H12N2O
C -0.91 2.75 -2.02
O -1.38 1.98 -0.94
C -0.58 0.86 -0.68
C -1.35 -0.04 0.28
C -0.42 -1.10 0.79
C -0.68 -2.34 1.44
C 0.54 -2.93 1.68
N 1.52 -2.10 1.19
C 0.94 -0.99 0.65
C 1.64 0.16 -0.00
N 0.72 1.29 -0.15
H -1.60 3.58 -2.14
H 0.09 3.13 -1.84
H -0.91 2.16 -2.94
H -0.37 0.32 -1.61
H -2.20 -0.48 -0.24
H -1.75 0.58 1.09
H -1.64 -2.75 1.71
H 0.79 -3.87 2.15
H 2.50 -2.28 1.24
H 2.50 0.50 0.57
H 2.00 -0.12 -0.99
H 0.55 1.70 0.76

Rotational constants (GHz): 3.031, 0.693, 0.584